Reaction thermochemistry, computed (gas phase, 298.15 K, ±2 kJ/mol)

reaction,heat of reaction (kJ/mol)
COCOCOC + ClCl ⇌ COCOCOCCl + Cl,-133
COCOCOC + ClCl ⇌ COCOC(Cl)OC + Cl,-140
COCOCS + ClCl ⇌ COC(Cl)OCS + Cl,-133
COCOCS + ClCl ⇌ COCOC(S)Cl + Cl,-120
CP(C)COCOCF + ClCl ⇌ CP(C)C(Cl)OCOCF + Cl,-126
CP(C)COCOCF + ClCl ⇌ CP(C)COC(Cl)OCF + Cl,-128
NCOCOCBr + ClCl ⇌ NC(Cl)OCOCBr + Cl,-133
NCOCOCBr + ClCl ⇌ NCOCOC(Cl)Br + Cl,-110
NCOCOCBr + N ⇌ NCOCOCN + Br,11
NCOCOCBr + Cl ⇌ NCOCOCCl + Br,7
NCOCOCO ⇌ NCOCOC=O + [H][H],27
NCOCOCO + ClCl ⇌ NCOCOC(O)Cl + Cl,-141
NCOCOCO + ClCl ⇌ NCOC(Cl)OCO + Cl,-129
NCOCOC[SiH3] + ClCl ⇌ NCOCOC([SiH3])Cl + Cl,-135
NCOCOC[SiH3] + ClCl ⇌ NC(Cl)OCOC[SiH3] + Cl,-135